## Bonds broken and formed (computed, gas phase, 298.15 K, bond dissociation enthalpies in kJ/mol, ±1.9 kJ/mol)

C1CC1C1CO1 + BrBr → BrC1CO1 + BrC1CC1: ΔH -0.3 kJ/mol
  broken: C-C in C1CC1C1CO1 442.1, Br-Br in BrBr 192.5
  formed: C-Br in BrC1CO1 310.6, C-Br in BrC1CC1 324.3